Calculated reaction thermochemistry (gas phase, 298.15 K, from a machine-learned potential, ±0.6 kcal/mol)

reaction: type; heat of reaction (kcal/mol)
CN(C)C=C=CB(O)O + C=CC=C ⇌ CN(C)C=C1CC=CCC1B(O)O: Diels-Alder reaction with 1,3-butadiene; -47.2
CN(C)C=C=CB(O)O + BrBr ⇌ CN(C)C(Br)C(Br)=CB(O)O: addition of bromine to the C=C bond; -39.5
CN(C)C=C=CC(F)F + [H][H] ⇌ CN(C)CC=CC(F)F: hydrogenation of the C=C bond; -37.5
CN(C)C=C=CC(F)F + Br ⇌ CN(C)C=CC(Br)C(F)F: addition of hydrogen bromide to the C=C bond; -30.3
CN(C)C=C=CC1CC1 + Br ⇌ CN(C)CC(Br)=CC1CC1: addition of hydrogen bromide to the C=C bond; -26.2
CN(C)C=C=CC1CC1 + Cl ⇌ CN(C)C=C(Cl)CC1CC1: addition of hydrogen chloride to the C=C bond; -22.9